**Calculated enthalpies of isomers of C5H8BFO3 (gas phase, 298.15 K, from a machine-learned potential, ±0.8 kJ/mol)**

isomer: relative enthalpy (kJ/mol)
- O=C1[C@@H](F)CC[C@H]1B(O)O: 0
- O=C1[C@@H](B(O)O)CC[C@@H]1F: 0